Computed geometry and vibrations (gas phase, Å, at the energy minimum)

**N[C@@](O)(CCl)CCO, C4H10ClNO2**

Vibrational wavenumbers, cm⁻¹: 44, 105, 159, 204, 280, 296, 320, 371, 397, 432, 466, 477, 508, 608, 760, 786, 847, 885, 902, 946, 1003, 1030, 1109, 1118, 1176, 1214, 1227, 1288, 1293, 1329, 1362, 1395, 1440, 1463, 1471, 1477, 1528, 1665, 2999, 3054, 3095, 3108, 3110, 3181, 3512, 3601, 3787, 3796
Zero-point energy: 95.2 kcal/mol
Entropy at 298.15 K (vibrations below 60 cm^-1 counted as 60): 392.1 J/(mol K)
Rotational constants (GHz): 3.931, 0.855, 0.826

18
N[C@@](O)(CCl)CCO
H 1.958 -0.679 1.199
C -1.537 -1.145 -0.654
H 0.190 0.961 1.986
H -2.023 -1.445 -1.581
H 2.006 1.086 -1.040
H -1.013 0.831 -1.258
Cl 2.409 1.892 1.131
H 0.119 -0.417 -1.806
C 1.355 1.383 -0.224
O -0.384 0.653 1.277
H 0.696 -1.664 0.863
C -0.492 -0.083 -0.968
N 1.265 -0.913 0.499
O -2.564 -0.682 0.198
H -1.061 -2.042 -0.243
C 0.450 0.232 0.191
H 0.760 2.248 -0.494
H -2.135 -0.217 0.923

**N[C@@](O)(CCl)c1ccccc1, C8H10ClNO**

Vibrational wavenumbers, cm⁻¹: 42, 89, 112, 222, 240, 269, 310, 359, 380, 410, 419, 472, 494, 548, 626, 632, 712, 739, 768, 793, 861, 870, 908, 938, 953, 1000, 1011, 1018, 1050, 1072, 1109, 1134, 1173, 1196, 1214, 1256, 1278, 1298, 1330, 1350, 1427, 1470, 1483, 1531, 1632, 1650, 1660, 3110, 3182, 3185, 3191, 3202, 3210, 3222, 3502, 3593, 3785
Zero-point energy: 106.8 kcal/mol
Entropy at 298.15 K (vibrations below 60 cm^-1 counted as 60): 415.9 J/(mol K)
Rotational constants (GHz): 2.255, 0.526, 0.500

21
N[C@@](O)(CCl)c1ccccc1
H 1.508 -1.291 1.437
C -2.348 -0.255 -1.153
H 2.625 0.067 -1.585
H -2.925 -0.520 -2.029
C -2.994 0.034 0.044
H 2.843 1.156 0.692
C 1.309 0.149 -0.168
N 1.832 1.206 0.660
C -0.858 0.435 1.086
C 1.779 -1.194 0.391
O 1.681 0.251 -1.534
C -2.245 0.379 1.163
C -0.208 0.146 -0.114
H -0.458 -0.421 -2.163
Cl 3.564 -1.345 0.290
H -4.072 -0.007 0.104
H -0.271 0.715 1.948
H 1.362 -2.006 -0.195
H -2.739 0.608 2.097
H 1.573 2.100 0.264
C -0.961 -0.204 -1.234